Enthalpies of homolysis (calculated, isolated molecules, 298.15 K, some bonds left out, machine-learned potential, ±0.5 kcal/mol)

C=CC1CN(C(=O)OC)CCO1:

bond: radicals formed | enthalpy of homolysis (kcal/mol)
- C-H: C=C[C]1CN(C(=O)OC)CCO1 + [H] | 83.3
- C-O: C=CC1CN(C([O])=O)CCO1 + [CH3] | 85.7
- C-H: C=CC1CN(C(=O)OC)[CH]CO1 + [H] | 94.3
- C-H: C=CC1[CH]N(C(=O)OC)CCO1 + [H] | 94.9
- C-N: C=CC1C[N]CCO1 + CO[C]=O | 96.7
- C-H: C=CC1CN(C(=O)OC)C[CH]O1 + [H] | 97.4
- C-O: C=CC1CN([C]=O)CCO1 + C[O] | 98.3
- C-C: [CH]=C + COC(=O)N1C[CH]OCC1 | 99.2
- C-H: [CH2]OC(=O)N1CCOC(C=C)C1 + [H] | 99.3
- C-H: C=[C]C1CN(C(=O)OC)CCO1 + [H] | 109.8
- C-H: [CH]=CC1CN(C(=O)OC)CCO1 + [H] | 111.9

O=C(O)C1CCC([N+](=O)[O-])C1:

- C-N: O=C(O)C1C[CH]CC1 + O=[N+][O-] | 60.8
- C-H: O=C(O)[C]1CCC([N+](=O)[O-])C1 + [H] | 90.1
- C-C: O=[C]O + O=[N+]([O-])C1C[CH]CC1 | 90.3
- C-H: O=C(O)C1CC[C]([N+](=O)[O-])C1 + [H] | 94.1
- C-H: O=C(O)C1C[CH]C([N+](=O)[O-])C1 + [H] | 97.6
- C-H: O=C(O)C1[CH]CC([N+](=O)[O-])C1 + [H] | 97.8
- C-H: O=C(O)C1[CH]C([N+](=O)[O-])CC1 + [H] | 98.1
- C-O: O=[C]C1CCC([N+](=O)[O-])C1 + [OH] | 109.7
- O-H: [O]C(=O)C1CCC([N+](=O)[O-])C1 + [H] | 109.8

CN(CC=O)N=O:

- N-N: C[N]CC=O + [N]=O | 44.8
- C-N: C[N]N=O + [CH2]C=O | 60.0
- C-N: [CH3] + O=CC[N]N=O | 69.7
- C-C: [CH2]N(C)N=O + [CH]=O | 70.6
- C-H: CN([CH]C=O)N=O + [H] | 80.9
- C-H: CN(C[C]=O)N=O + [H] | 89.5
- C-H: [CH2]N(CC=O)N=O + [H] | 90.6

CN(C)c1ccc2ccc(C(N)=O)nc2c1:

- C-N: [CH3] + C[N]c1ccc2ccc(C(N)=O)nc2c1 | 70.3
- C-H: [CH2]N(C)c1ccc2ccc(C(N)=O)nc2c1 + [H] | 90.2
- C-N: C[N]C + NC(=O)c1ccc2cc[c]cc2n1 | 95.9
- C-C: CN(C)c1ccc2cc[c]nc2c1 + N[C]=O | 98.8
- C-N: CN(C)c1ccc2ccc([C]=O)nc2c1 + [NH2] | 104.4
- C-H: CN(C)c1[c]cc2ccc(C(N)=O)nc2c1 + [H] | 111.0
- C-H: CN(C)c1ccc2[c]cc(C(N)=O)nc2c1 + [H] | 112.4
- C-H: CN(C)c1c[c]c2ccc(C(N)=O)nc2c1 + [H] | 112.8
- C-H: CN(C)c1[c]c2nc(C(N)=O)ccc2cc1 + [H] | 114.0
- N-H: CN(C)c1ccc2ccc(C([NH])=O)nc2c1 + [H] | 115.6
- C-H: CN(C)c1ccc2c[c]c(C(N)=O)nc2c1 + [H] | 115.8

O=C(O)C(B(O)O)C(=O)O:

- C-C: O=[C]O + O=C(O)[CH]B(O)O | 86.5
- C-H: O=C(O)[C](B(O)O)C(=O)O + [H] | 93.4
- C-B: O=C(O)[CH]C(=O)O + O[B]O | 102.2
- C-O: O=[C]C(B(O)O)C(=O)O + [OH] | 111.1
- O-H: [O]C(=O)C(B(O)O)C(=O)O + [H] | 113.3
- O-H: [O]B(O)C(C(=O)O)C(=O)O + [H] | 120.5
- B-O: O=C(O)C([B]O)C(=O)O + [OH] | 154.2

O=C(O)c1ccccc1S:

- S-H: O=C(O)c1ccccc1[S] + [H] | 84.2
- C-S: O=C(O)c1[c]cccc1 + [SH] | 88.0
- C-C: O=[C]O + Sc1[c]cccc1 | 106.2
- C-O: O=[C]c1ccccc1S + [OH] | 108.1
- O-H: [O]C(=O)c1ccccc1S + [H] | 109.4
- C-H: O=C(O)c1cc[c]cc1S + [H] | 112.8
- C-H: O=C(O)c1[c]cccc1S + [H] | 112.9
- C-H: O=C(O)c1ccc[c]c1S + [H] | 113.6
- C-H: O=C(O)c1c[c]ccc1S + [H] | 113.8

CCc1cc(SC)n[nH]1:

- C-S: CCc1cc([S])n[nH]1 + [CH3] | 68.0
- C-C: [CH3] + [CH2]c1cc(SC)n[nH]1 | 77.5
- C-H: C[CH]c1cc(SC)n[nH]1 + [H] | 87.3
- C-S: CCc1c[c]n[nH]1 + C[S] | 91.3
- C-H: [CH2]Sc1cc(CC)[nH]n1 + [H] | 94.6
- N-H: CCC1=CC(SC)=N[N]1 + [H] | 95.0
- C-H: [CH2]Cc1cc(SC)n[nH]1 + [H] | 101.3
- C-C: [CH2]C + CSc1c[c][nH]n1 | 109.8
- C-H: CCc1[c]c(SC)n[nH]1 + [H] | 121.0

C#CC(O)C(=O)OCS:

- C-S: C#CC(O)C(=O)O[CH2] + [SH] | 74.9
- C-C: C#C[CH]O + O=[C]OCS | 76.0
- C-H: C#C[C](O)C(=O)OCS + [H] | 77.4
- C-O: C#C[CH]C(=O)OCS + [OH] | 78.1
- S-H: C#CC(O)C(=O)OC[S] + [H] | 87.9
- C-H: C#CC(O)C(=O)O[CH]S + [H] | 97.6
- C-O: C#CC(O)[C]=O + [O]CS | 100.4
- C-C: [C]#C + O=C([CH]O)OCS | 104.9
- O-H: C#CC([O])C(=O)OCS + [H] | 111.8
- C-H: [C]#CC(O)C(=O)OCS + [H] | 133.5